# Deprotonation enthalpies of NCC=CC(=O)CC1CC1, calculated (isolated molecules, 298.15 K, ±0.5 kcal/mol)

| ion formed | atom | deprotonation enthalpy (kcal/mol) |
| --- | --- | --- |
| NCC=CC(=O)[CH-]C1CC1 | C | 357.8 |